Computed reaction enthalpies from bond strengths (isolated molecules, 298.15 K, bond dissociation enthalpies in kJ/mol, machine-learned potential, ±2 kJ/mol)

C=CC(OC=N)P(C)C + Br (hydrogen bromide) -> C=CC(Br)P(C)C + N=CO: ΔH -24.3 kJ/mol
  broken: C-O in C=CC(OC=N)P(C)C 269.6, Br-H in Br (hydrogen bromide) 364.7
  formed: C-Br in C=CC(Br)P(C)C 230.0, O-H in N=CO 428.6